# Conformers (computed, gas phase, atoms numbered as in the SMILES, hydrogens last, machine-learned potential, ±0.4 kJ/mol)

## CS(=O)(=O)c1ccc2ccc(O)cc2n1

| conformer | shape | ΔE (kJ/mol) |
| --- | --- | --- |
| 1 | C1-S2-C5-C6 140°; C10-C11-O12-H23 179° | 0.00 |
| 2 | C1-S2-C5-C6 -157°; C10-C11-O12-H23 -1° | 4.34 |

## N#C[C@@]1(N[C@@]23C[C@@H]4SCC[C@@H]4CC[C@@H]2CCCS3)CCCO1

| conformer | shape | ΔE (kJ/mol) |
| --- | --- | --- |
| 1 | C2-C3-N4-C5 175°; C3-N4-C5-C6 34°; N4 on C5 axial; C6 on C5 equatorial; C13 on C14 axial | 0.00 |
| 2 | C2-C3-N4-C5 176°; C3-N4-C5-C6 38° | 14.64 |
| 3 | C2-C3-N4-C5 -73°; C3-N4-C5-C6 28°; N4 on C5 axial; C6 on C5 equatorial; C13 on C14 axial | 15.53 |
| 4 | C2-C3-N4-C5 82°; C3-N4-C5-C6 65°; N4 on C5 axial; C6 on C5 equatorial; C13 on C14 axial | 16.00 |
| 5 | C2-C3-N4-C5 -160°; C3-N4-C5-C6 -61°; N4 on C5 axial; C6 on C5 equatorial; C13 on C14 axial | 19.23 |